# Effects of one substituent (computed, isolated molecules, 298.15 K, from a machine-learned potential, ±0.5 kcal/mol)

## Bond dissociation enthalpy

{"substituent": "vinyl", "molecule": "C=CCCCCC#N", "product": "C=C[CH]CCCC#N + [H]", "bond_dissociation_enthalpy_kcal_per_mol": 85.5}
{"substituent": "carboxy", "molecule": "N#CCCCCC(=O)O", "product": "N#CCCC[CH]C(=O)O + [H]", "bond_dissociation_enthalpy_kcal_per_mol": 94.0}
{"substituent": "acetoxy", "molecule": "CC(=O)OCCCCC#N", "product": "CC(=O)O[CH]CCCC#N + [H]", "bond_dissociation_enthalpy_kcal_per_mol": 98.8}
{"substituent": "tert-butyl", "molecule": "CC(C)(C)CCCCC#N", "product": "CC(C)(C)[CH]CCCC#N + [H]", "bond_dissociation_enthalpy_kcal_per_mol": 99.0}
{"substituent": "2-oxopropyl", "molecule": "CC(=O)CCCCCC#N", "product": "CC(=O)C[CH]CCCC#N + [H]", "bond_dissociation_enthalpy_kcal_per_mol": 99.2}
{"substituent": "fluoro", "molecule": "N#CCCCCF", "product": "N#CCCC[CH]F + [H]", "bond_dissociation_enthalpy_kcal_per_mol": 99.4}
{"substituent": "fluoromethyl", "molecule": "N#CCCCCCF", "product": "N#CCCC[CH]CF + [H]", "bond_dissociation_enthalpy_kcal_per_mol": 99.4}
{"substituent": "H", "molecule": "CCCCC#N", "product": "[CH2]CCCC#N + [H]", "bond_dissociation_enthalpy_kcal_per_mol": 101.4}

{"substituent": "chloro", "molecule": "[N-]=[N+]=NC(=O)CCl", "product": "[N]=[N+]=[N-] + O=[C]CCl", "bond_dissociation_enthalpy_kcal_per_mol": 75.9}
{"substituent": "phenoxy", "molecule": "[N-]=[N+]=NC(=O)COc1ccccc1", "product": "[N]=[N+]=[N-] + O=[C]COc1ccccc1", "bond_dissociation_enthalpy_kcal_per_mol": 77.6}
{"substituent": "cyano", "molecule": "N#CCC(=O)N=[N+]=[N-]", "product": "N#CC[C]=O + [N]=[N+]=[N-]", "bond_dissociation_enthalpy_kcal_per_mol": 78.1}
{"substituent": "4-methylphenyl", "molecule": "Cc1ccc(CC(=O)N=[N+]=[N-])cc1", "product": "Cc1ccc(C[C]=O)cc1 + [N]=[N+]=[N-]", "bond_dissociation_enthalpy_kcal_per_mol": 78.3}
{"substituent": "dimethylphosphino", "molecule": "CP(C)CC(=O)N=[N+]=[N-]", "product": "CP(C)C[C]=O + [N]=[N+]=[N-]", "bond_dissociation_enthalpy_kcal_per_mol": 78.4}
{"substituent": "propargyl", "molecule": "C#CCCC(=O)N=[N+]=[N-]", "product": "C#CCC[C]=O + [N]=[N+]=[N-]", "bond_dissociation_enthalpy_kcal_per_mol": 78.5}
{"substituent": "fluoromethyl", "molecule": "[N-]=[N+]=NC(=O)CCF", "product": "[N]=[N+]=[N-] + O=[C]CCF", "bond_dissociation_enthalpy_kcal_per_mol": 78.7}
{"substituent": "difluoromethyl", "molecule": "[N-]=[N+]=NC(=O)CC(F)F", "product": "[N]=[N+]=[N-] + O=[C]CC(F)F", "bond_dissociation_enthalpy_kcal_per_mol": 79.1}

## Deprotonation enthalpy

{"substituent": "nitro", "molecule": "CC(=O)OCC[N+](=O)[O-]", "product": "CC(=O)OC[CH-][N+](=O)[O-]", "deprotonation_enthalpy_kcal_per_mol": 347.5}
{"substituent": "formyl", "molecule": "CC(=O)OCCC=O", "product": "CC(=O)OC[CH-]C=O", "deprotonation_enthalpy_kcal_per_mol": 353.7}
{"substituent": "methylsulfonyl", "molecule": "CC(=O)OCCS(C)(=O)=O", "product": "CC(=O)OC[CH-]S(C)(=O)=O", "deprotonation_enthalpy_kcal_per_mol": 355.1}
{"substituent": "acetyl", "molecule": "CC(=O)CCOC(C)=O", "product": "CC(=O)[CH-]COC(C)=O", "deprotonation_enthalpy_kcal_per_mol": 356.7}
{"substituent": "carboxy", "molecule": "CC(=O)OCCC(=O)O", "product": "CC(=O)OC[CH-]C(=O)O", "deprotonation_enthalpy_kcal_per_mol": 357.1}
{"substituent": "methoxycarbonyl", "molecule": "COC(=O)CCOC(C)=O", "product": "COC(=O)[CH-]COC(C)=O", "deprotonation_enthalpy_kcal_per_mol": 360.0}